## Reaction thermochemistry (computed, isolated molecules, 298.15 K, from a machine-learned potential, ±0.6 kcal/mol)

reaction: type | ΔH (kcal/mol)
- N#CC=C(O)CCO + bromine, BrBr = N#CC(Br)C(O)(Br)CCO: addition of bromine to the C=C bond | -15.5
- N#CC=C(O)CCO + water, O = N#CC(O)C(O)CCO: addition of water to the C=C bond | 1.1
- N#CC=C(O)CCO + hydrogen bromide, Br = N#CCC(O)(Br)CCO: addition of hydrogen bromide to the C=C bond | -12.0
- N#CC=C(O)CCO + methane, C = hydrogen cyanide, C#N + CC=C(O)CCO: exchange of groups with methane | 13.7
- COC(=O)C(Cl)CO + chlorine, ClCl = O=C(OCCl)C(Cl)CO + hydrogen chloride, Cl: chlorination of a saturated carbon | -26.0
- COC(=O)C(Cl)CO + methane, C = methyl acetate, COC(C)=O + OCCCl: exchange of groups with methane | 0.9
- COC(=O)C(Cl)CO + water, O = methanol, CO + O=C(O)C(Cl)CO: hydrolysis of the C(=O)-O bond | 5.6
- COC(=O)C(Cl)CO + methane, C = CC(Cl)CO + methyl formate, COC=O: exchange of groups with methane | 4.5
- C=CC(F)C=O + hydrogen, [H][H] = C=CC(F)CO: hydrogenation of the C=O bond | -21.3
- C=CC(F)C=O + hydrogen peroxide, OO = C=CC(F)C(=O)O + water, O: oxidation of the C(=O)-H group with hydrogen peroxide | -86.3
- C=CC(F)C=O + methanol, CO = C=CC(F)C(O)OC: addition of methanol to the carbonyl group | -14.0
- C=CC(F)C=O + hydrogen bromide, Br = O=CC(F)CCBr: addition of hydrogen bromide to the C=C bond | -18.3
- OCCSCC1CCC1 + hydrogen, [H][H] = CCCCCSCCO: opening of the four-membered ring with hydrogen | -32.0
- OCCSCC1CCC1 + hydrogen peroxide, OO = O=S(CCO)CC1CCC1 + water, O: oxidation of the sulfur atom with hydrogen peroxide | -53.4
- OCCSCC1CCC1 + methane, C = CCSCC1CCC1 + methanol, CO: exchange of groups with methane | 7.3
- OCCSCC1CCC1 + hydrogen, [H][H] = CCC(C)CSCCO: opening of the four-membered ring with hydrogen | -33.9
- C=CCC(Cl)CCO = C=CCC=CCO + hydrogen chloride, Cl: loss of hydrogen chloride | 16.7
- C=CCC(Cl)CCO + chlorine, ClCl = C=CCC(Cl)C(Cl)CO + hydrogen chloride, Cl: chlorination of a saturated carbon | -29.2
- C=CCC(Cl)CCO = C=CC=CCCO + hydrogen chloride, Cl: loss of hydrogen chloride | 11.1
- C=CCC(Cl)CCO + hydrogen, [H][H] = CCCC(Cl)CCO: hydrogenation of the C=C bond | -29.8
- CCC1CC(=O)N(S)C1 + methane, C = ethane, CC + CC1CC(=O)N(S)C1: exchange of groups with methane | 1.5
- CCC1CC(=O)N(S)C1 + chlorine, ClCl = CCC1CC(=O)N(S)C1Cl + hydrogen chloride, Cl: chlorination of a saturated carbon | -34.7
- CCC1CC(=O)N(S)C1 + chlorine, ClCl = O=C1CC(CCCl)CN1S + hydrogen chloride, Cl: chlorination of a saturated carbon | -29.6
- C1CSC2SCOC2C1 + hydrogen peroxide, OO = O=S1COC2CCCSC21 + water, O: oxidation of the sulfur atom with hydrogen peroxide | -51.0
- C1CSC2SCOC2C1 + hydrogen peroxide, OO = O=S1CCCC2OCSC21 + water, O: oxidation of the sulfur atom with hydrogen peroxide | -51.9
- C1CSC2SCOC2C1 + chlorine, ClCl = ClC1OC2CCCSC2S1 + hydrogen chloride, Cl: chlorination of a saturated carbon | -32.4
- C1CSC2SCOC2C1 + chlorine, ClCl = ClC1CCSC2SCOC12 + hydrogen chloride, Cl: chlorination of a saturated carbon | -29.7
- C=Cc1c[nH]c(C)n1 + water, O = Cc1nc(CCO)c[nH]1: addition of water to the C=C bond | -9.0
- C=Cc1c[nH]c(C)n1 + hydrogen chloride, Cl = Cc1nc(C(C)Cl)c[nH]1: addition of hydrogen chloride to the C=C bond | -14.2
- C=Cc1c[nH]c(C)n1 + chlorine, ClCl = C=Cc1nc(C)[nH]c1Cl + hydrogen chloride, Cl: chlorination of the aromatic ring | -26.8
- C=Cc1c[nH]c(C)n1 + 1,3-butadiene, C=CC=C = Cc1nc(C2CC=CCC2)c[nH]1: Diels-Alder reaction with 1,3-butadiene | -37.0
- C=CCCC(=O)CC#N + hydrogen, [H][H] = C=CCCC(O)CC#N: hydrogenation of the C=O bond | -17.2
- C=CCCC(=O)CC#N + bromine, BrBr = N#CCC(=O)CCC(Br)CBr: addition of bromine to the C=C bond | -30.3
- C=CCCC(=O)CC#N + hydrogen cyanide, C#N = C=CCCC(O)(C#N)CC#N: addition of hydrogen cyanide to the carbonyl group | -11.9
- C=CCCC(=O)CC#N + methane, C = ethylene, C=C + CCCC(=O)CC#N: exchange of groups with methane | 4.9
- COCc1ccnnn1 + nitric acid, O[N+](=O)[O-] = COCc1nnncc1[N+](=O)[O-] + water, O: nitration of the aromatic ring with nitric acid | -20.9
- COCc1ccnnn1 + chlorine, ClCl = ClCOCc1ccnnn1 + hydrogen chloride, Cl: chlorination of a saturated carbon | -31.1
- COCc1ccnnn1 + nitric acid, O[N+](=O)[O-] = COCc1cc([N+](=O)[O-])nnn1 + water, O: nitration of the aromatic ring with nitric acid | -23.8
- COCc1ccnnn1 + chlorine, ClCl = COCc1cc(Cl)nnn1 + hydrogen chloride, Cl: chlorination of the aromatic ring | -29.2
- CS(=O)(=O)CSCO = CS(=O)(=O)CSC=O + hydrogen, [H][H]: loss of hydrogen from the alcohol | 15.4
- CS(=O)(=O)CSCO + chlorine, ClCl = CS(=O)(=O)C(Cl)SCO + hydrogen chloride, Cl: chlorination of a saturated carbon | -22.7
- CS(=O)(=O)CSCO + chlorine, ClCl = CS(=O)(=O)CSC(O)Cl + hydrogen chloride, Cl: chlorination of a saturated carbon | -26.7
- CS(=O)(=O)CSCO + hydrogen peroxide, OO = CS(=O)(=O)CS(=O)CO + water, O: oxidation of the sulfur atom with hydrogen peroxide | -46.2